Enthalpies of isomers (calculated, gas phase, 298.15 K)

**C10H6ClF3 (±3 kJ/mol)**

| isomer | enthalpy above the lowest of these (kJ/mol) |
| --- | --- |
| FC(F)(F)[C@H]1C=C1c1ccc(Cl)cc1 | 0 |
| FC(F)(F)C1=C[C@H]1c1ccc(Cl)cc1 | 52 |

**C14H27NO2 (±1.1 kJ/mol)**

| isomer | enthalpy above the lowest of these (kJ/mol) |
| --- | --- |
| COC1(O[C@H]2CNC[C@@H](C(C)C)C2)CCCC1 | 0 |
| COC1(O[C@H]2CNC[C@H](C(C)C)C2)CCCC1 | 4 |

**C16H20BN3O2 (±1.3 kJ/mol)**

| isomer | enthalpy above the lowest of these (kJ/mol) |
| --- | --- |
| CC[C@H](C[C@@H](C)c1[nH]c(C#N)cc1B(O)O)c1cccnc1 | 0 |
| CC[C@H](C[C@H](C)c1[nH]c(C#N)cc1B(O)O)c1cccnc1 | 14 |

**C13H17BF3N3O4 (±1.4 kJ/mol)**

| isomer | enthalpy above the lowest of these (kJ/mol) |
| --- | --- |
| CC(C)[C@H]1c2c(cncc2C(F)(F)F)N(C(=O)OCN)[C@H]1B(O)O | 17 |
| CC(C)[C@H]1c2c(cncc2C(F)(F)F)N(C(=O)OCN)[C@@H]1B(O)O | 0 |